## Reaction enthalpies from bond strengths (computed, isolated molecules, 298.15 K, bond dissociation enthalpies in kcal/mol, from a machine-learned potential, ±0.6 kcal/mol)

C#Cc1cnc([N+](=O)[O-])cn1 + CCl → C[N+](=O)[O-] + C#Cc1cnc(Cl)cn1: ΔH -5.2 kcal/mol
  broken: N-C in C#Cc1cnc([N+](=O)[O-])cn1 64.3, C-Cl in CCl 83.6
  formed: N-C in C[N+](=O)[O-] 60.5, C-Cl in C#Cc1cnc(Cl)cn1 92.6

O=C=CCc1ccc([N+](=O)[O-])cc1 + CCl → C + O=C=CCc1ccc([N+](=O)[O-])c(Cl)c1: ΔH 1.9 kcal/mol
  broken: H-C in O=C=CCc1ccc([N+](=O)[O-])cc1 115.3, C-Cl in CCl 83.6
  formed: H-C in C 104.7, C-Cl in O=C=CCc1ccc([N+](=O)[O-])c(Cl)c1 92.3

C=CC(C=O)OC=N + C → C=CC(OC=N)C(C)=O + [H][H]: ΔH 4.1 kcal/mol
  broken: C-H in C=CC(C=O)OC=N 89.7, C-H in C 104.7
  formed: C-C in C=CC(OC=N)C(C)=O 86.2, H-H in [H][H] 104.1

O=[N+]([O-])c1ccc(C=CCO)cc1 + [H][H] → O=[N+]([O-])c1ccccc1 + C=CCO: ΔH -3.1 kcal/mol
  broken: C-C in O=[N+]([O-])c1ccc(C=CCO)cc1 117.4, H-H in [H][H] 104.1
  formed: C-H in O=[N+]([O-])c1ccccc1 113.4, C-H in C=CCO 111.2

C#CC(O)(O)CCN + Br → NCCBr + C#CC(O)O: ΔH 12.6 kcal/mol
  broken: C-C in C#CC(O)(O)CCN 84.1, Br-H in Br 87.2
  formed: C-Br in NCCBr 72.3, C-H in C#CC(O)O 86.4